Computed conformers (isolated molecules, atoms numbered as in the SMILES, hydrogens last, from a machine-learned potential, ±0.4 kJ/mol)

CP(C)c1cncc([C@@H](CO)S(C)(=O)=O)c1:

| conformer | shape | ΔE (kJ/mol) |
| --- | --- | --- |
| 1 | C1-P2-C4-C5 129°; C7-C8-C9-C10 124°; C8-C9-C10-O11 -161°; C9-C10-O11-H28 -59°; C8-C9-S12-C13 64°; hydrogen bond O11-H···O14 2.06 Å | 0.00 |
| 2 | C1-P2-C4-C5 15°; C7-C8-C9-C10 125°; C8-C9-C10-O11 -161°; C9-C10-O11-H28 -59°; C8-C9-S12-C13 64°; hydrogen bond O11-H···O14 2.06 Å | 0.97 |
| 3 | C1-P2-C4-C5 54°; C7-C8-C9-C10 127°; C8-C9-C10-O11 -161°; C9-C10-O11-H28 -59°; C8-C9-S12-C13 64°; hydrogen bond O11-H···O15 2.06 Å | 3.46 |
| 4 | C1-P2-C4-C5 177°; C7-C8-C9-C10 118°; C8-C9-C10-O11 56°; C9-C10-O11-H28 62°; C8-C9-S12-C13 46°; hydrogen bond O11-H···O15 2.11 Å | 3.56 |
| 5 | C1-P2-C4-C5 -133°; C7-C8-C9-C10 -54°; C8-C9-C10-O11 -160°; C9-C10-O11-H28 -59°; C8-C9-S12-C13 63°; hydrogen bond O11-H···O15 2.06 Å | 6.87 |

CP(C)c1cncc(NC(=O)N[C@@]2(S)CN[C@@H]2C=O)c1:

| conformer | shape | ΔE (kJ/mol) |
| --- | --- | --- |
| 1 | C1-P2-C4-C5 130°; C7-C8-N9-C10 -171°; C8-N9-C10-O11 1°; N9-C10-N12-C13 -8°; C10-N12-C13-S14 -178°; hydrogen bond N9-H···N16 1.88 Å | 0.00 |
| 2 | C1-P2-C4-C5 -133°; C7-C8-N9-C10 -5°; C8-N9-C10-O11 3°; N9-C10-N12-C13 27°; C10-N12-C13-S14 53°; hydrogen bond N9-H···O19 2.00 Å | 3.95 |
| 3 | C1-P2-C4-C5 -2°; C7-C8-N9-C10 -137°; C8-N9-C10-O11 174°; N9-C10-N12-C13 168°; C10-N12-C13-S14 -71° | 4.69 |
| 4 | C1-P2-C4-C5 -119°; C7-C8-N9-C10 -20°; C8-N9-C10-O11 3°; N9-C10-N12-C13 22°; C10-N12-C13-S14 58°; hydrogen bond N9-H···O19 1.98 Å | 6.11 |
| 5 | C1-P2-C4-C5 48°; C7-C8-N9-C10 158°; C8-N9-C10-O11 2°; N9-C10-N12-C13 -30°; C10-N12-C13-S14 81° | 10.51 |